# Electron affinities of radicals (computed, gas phase, 298.15 K, ±0.5 kcal/mol)

radical,anion,electron affinity (kcal/mol)
C=CCC[C](OC(C)=O)S(C)=O,C=CCC[C-](OC(C)=O)S(C)=O,40.2
[CH2]C(=O)OC(C#CC)CC(C)C,[CH2-]C(=O)OC(C#CC)CC(C)C,45.0
[CH2]S(=O)C(CCC=C)OC(C)=O,C=CCCC(OC(C)=O)S([CH2-])=O,47.6
[CH2]C(=O)OC(CC#N)CCC=C,C=CCCC(CC#N)OC([CH2-])=O,51.1
[CH2]C(=O)OC(CC=C)Cc1ccc([N+](=O)[O-])cc1,C=CCC(Cc1ccc([N+](=O)[O-])cc1)OC([CH2-])=O,52.8
[CH2]C(=O)OC(CCC=C)S(C)=O,C=CCCC(OC([CH2-])=O)S(C)=O,57.4